# Conformers of C=Cc1nsc(Nc2nnnn2C(=O)O[C@H]2CCNC[C@H]2C)n1, calculated (isolated molecules, atoms numbered as in the SMILES, hydrogens last, machine-learned potential, ±0.1 kcal/mol)

{"conformer": "1", "shape": "C1-C2-C3-N4 -180°; S5-C6-N7-C8 0°; C6-N7-C8-N9 0°; N11-N12-C13-O14 -180°; N12-C13-O15-C16 -178°; O15 on C16 axial; C22 on C21 equatorial; hydrogen bond N7-H···O14 2.08 Å", "delta_e_kcal_per_mol": 0.00}
{"conformer": "2", "shape": "C1-C2-C3-N4 179°; S5-C6-N7-C8 -1°; C6-N7-C8-N9 1°; N11-N12-C13-O14 178°; N12-C13-O15-C16 178°; O15 on C16 equatorial; C22 on C21 axial; hydrogen bond N7-H···O14 2.08 Å", "delta_e_kcal_per_mol": 1.40}
{"conformer": "3", "shape": "C1-C2-C3-N4 0°; S5-C6-N7-C8 1°; C6-N7-C8-N9 0°; N11-N12-C13-O14 180°; N12-C13-O15-C16 179°; O15 on C16 axial; C22 on C21 equatorial; hydrogen bond N7-H···O14 2.08 Å", "delta_e_kcal_per_mol": 2.44}
{"conformer": "4", "shape": "C1-C2-C3-N4 -180°; S5-C6-N7-C8 -177°; C6-N7-C8-N9 -1°; N11-N12-C13-O14 180°; N12-C13-O15-C16 -179°; O15 on C16 axial; C22 on C21 equatorial; hydrogen bond N7-H···O14 1.95 Å", "delta_e_kcal_per_mol": 7.57}
{"conformer": "5", "shape": "C1-C2-C3-N4 -180°; S5-C6-N7-C8 0°; C6-N7-C8-N9 1°; N11-N12-C13-O14 -179°; N12-C13-O15-C16 -179°; hydrogen bond N7-H···O14 2.07 Å", "delta_e_kcal_per_mol": 7.77}